## Bonds broken and formed (computed, isolated molecules, 298.15 K, bond dissociation enthalpies in kJ/mol, ±3 kJ/mol)

COC(=O)C[Si](C)(C)c1cc(Br)c2scnc2c1 + ClCl (chlorine) → COC(=O)C[Si](C)(C)c1cc(Br)c2scnc2c1Cl + Cl (hydrogen chloride): ΔH -113.6 kJ/mol
  broken: C-H in COC(=O)C[Si](C)(C)c1cc(Br)c2scnc2c1 471.3, Cl-Cl in ClCl (chlorine) 242.0
  formed: C-Cl in COC(=O)C[Si](C)(C)c1cc(Br)c2scnc2c1Cl 395.8, H-Cl in Cl (hydrogen chloride) 431.1